# Calculated isomers (isolated molecules, 298.15 K, from a machine-learned potential, ±1.1 kJ/mol)

## C6H10N2O2

isomer: enthalpy above the lowest of these (kJ/mol)
O=[N+]([O-])C/C=N/CC1CC1: 0.0
O=[N+]([O-])C/C=N\CC1CC1: 16.1

## C16H28BrNOS

CCS[C@@]1(Br)CC[C@@H](OC)[C@@H]2[C@H]3CCCN[C@H]3CC[C@H]21: 0.0
CCS[C@@]1(Br)CC[C@@H](OC)[C@H]2[C@@H]3CCCN[C@@H]3CC[C@@H]21: 1.8
CCS[C@@]1(Br)CC[C@H](OC)[C@@H]2[C@@H]3CCCN[C@@H]3CC[C@H]21: 12.4
CCS[C@@]1(Br)CC[C@@H](OC)[C@@H]2[C@@H]3CCCN[C@H]3CC[C@@H]21: 18.4

## C12H13FO

F[C@@H]1C=CCC[C@H]1Oc1ccccc1: 0.0
F[C@@H]1C=CCC[C@@H]1Oc1ccccc1: 6.0

## C6H13NS

C[C@@H]1CCC[C@H](S)N1: 0.0
N[C@@H]1CCCCCS1: 18.2
CS[C@@H]1CCC[C@@H]1N: 19.3
NC[C@@H]1CC[C@H](S)C1: 20.7
CS[C@@H]1CCCNC1: 30.8
CN1CCC(S)CC1: 33.0
C[C@@H]1CCNCCS1: 42.0
CCN1CCS[C@@H]1C: 46.1